**Acidities, computed (gas phase, 298.15 K, from a machine-learned potential, ±0.5 kcal/mol)**

**CC#CC(O)C=CC**

ion formed: atom; deprotonation enthalpy (kcal/mol)
CC#CC([O-])C=CC: O; 369.8

**CCCC(=O)OCC**

CC[CH-]C(=O)OCC: C; 371.9

**CC(C)c1nc(C(=O)O)c[nH]1**

CC(C)c1nc(C(=O)O)c[n-]1: N; 330.9
CC(C)c1nc(C(=O)[O-])c[nH]1: O; 349.9

**O=[N+]([O-])CCF**

O=[N+]([O-])[CH-]CF: C; 349.7

**CN(CS(C)(=O)=O)C(=O)CC(F)(F)F**

CN(CS(C)(=O)=O)C(=O)[CH-]C(F)(F)F: C; 341.7
CN([CH-]S(C)(=O)=O)C(=O)CC(F)(F)F: C; 348.0
[CH2-]S(=O)(=O)CN(C)C(=O)CC(F)(F)F: C; 352.5

**CC(=O)Oc1c[nH]c2cc(C(N)=O)ccc12**

CC(=O)Oc1c[n-]c2cc(C(N)=O)ccc12: N; 336.4
CC(=O)Oc1c[nH]c2cc(C([NH-])=O)ccc12: N; 353.9
[CH2-]C(=O)Oc1c[nH]c2cc(C(N)=O)ccc12: C; 360.2

**CC(=O)OCC(O)CS(C)(=O)=O**

[CH2-]C(=O)OCC(O)CS(C)(=O)=O: C; 349.7
CC(=O)OCC([O-])CS(C)(=O)=O: O; 351.1
[CH2-]S(=O)(=O)CC(O)COC(C)=O: C; 356.8
CC(=O)OCC(O)[CH-]S(C)(=O)=O: C; 358.6

**CC(=O)OC(N)(C#N)CC1CC1**

[CH2-]C(=O)OC(N)(C#N)CC1CC1: C; 358.1

**ON1CCC(C(F)(F)F)CC1**

[O-]N1CCC(C(F)(F)F)CC1: O; 368.4

**CP(C)CC(O)C#N**

CP(C)CC([O-])C#N: O; 351.1
CP(C)C[C-](O)C#N: C; 370.4

**Fc1c(C(F)CCc2cnc(C(F)(F)F)cn2)n[nH]c1Br**

Fc1c(C(F)CCc2cnc(C(F)(F)F)cn2)n[n-]c1Br: N; 325.6